# Reaction thermochemistry (computed, isolated molecules, 298.15 K, ±0.03 eV)

reaction	type	heat of reaction (eV)
O=CC1CCCCC1Br + chlorine, ClCl ⇌ O=CC1CCC(Cl)CC1Br + hydrogen chloride, Cl	chlorination of a saturated carbon	-1.349
O=CC1CCCCC1Br ⇌ O=CC1=CCCCC1 + hydrogen bromide, Br	loss of hydrogen bromide	0.493